## Bond lengths and angles, computed (gas phase, atoms numbered as in the SMILES, hydrogens last)

### OB(O)[C@]12CCCC[C@@H]1CCN2

bond	length (Å)
O1-B2	1.358
B2-O3	1.365
B2-C4	1.604
C4-C5	1.526
C5-C6	1.534
C6-C7	1.531
C7-C8	1.533
C8-C9	1.516
C9-C10	1.521
C10-C11	1.551
C11-N12	1.491
C9-C4	1.531
N12-C4	1.485

angle	value (degrees)
O1-B2-O3	119.3
O1-B2-C4	117.5
O3-B2-C4	123.1
B2-C4-C5	110.1
B2-C4-C9	116.8
B2-C4-N12	104.6
C5-C4-C9	108.8
C5-C4-N12	113.6
C9-C4-N12	102.8
C4-C5-C6	109.9
C5-C6-C7	112.8
C6-C7-C8	112.8
C7-C8-C9	108.0
C8-C9-C10	121.2

### OB(O)[C@]12CCCC[C@H]1NCN2

bond	length (Å)
O1-B2	1.358
B2-O3	1.362
B2-C4	1.591
C4-C5	1.529
C5-C6	1.527
C6-C7	1.523
C7-C8	1.524
C8-C9	1.529
C9-N10	1.462
N10-C11	1.473
C11-N12	1.474
C9-C4	1.533
N12-C4	1.490

angle	value (degrees)
O1-B2-O3	120.8
O1-B2-C4	119.5
O3-B2-C4	119.7
B2-C4-C5	110.1
B2-C4-C9	110.8
B2-C4-N12	106.8
C5-C4-C9	114.1
C5-C4-N12	111.8
C9-C4-N12	102.8
C4-C5-C6	113.9
C5-C6-C7	110.6
C6-C7-C8	109.8
C7-C8-C9	111.9
C8-C9-N10	114.0

### OB(O)[C@]12CCCCCC[C@@H]1CNC2

bond	length (Å)
O1-B2	1.368
B2-O3	1.355
B2-C4	1.607
C4-C5	1.535
C5-C6	1.537
C6-C7	1.536
C7-C8	1.535
C8-C9	1.526
C9-C10	1.524
C10-C11	1.528
C11-C12	1.547
C12-N13	1.467
N13-C14	1.462
C11-C4	1.565
C14-C4	1.546

angle	value (degrees)
O1-B2-O3	115.7
O1-B2-C4	123.8
O3-B2-C4	120.4
B2-C4-C5	114.3
B2-C4-C11	114.3
B2-C4-C14	104.7
C5-C4-C11	112.7
C5-C4-C14	109.1
C11-C4-C14	100.3
C4-C5-C6	120.1
C5-C6-C7	115.6
C6-C7-C8	115.4
C7-C8-C9	117.4
C8-C9-C10	116.9

### OB(O)[C@]12CCCN[C@]1(B(O)O)CCN2

bond	length (Å)
O1-B2	1.369
B2-O3	1.352
B2-C4	1.607
C4-C5	1.526
C5-C6	1.535
C6-C7	1.528
C7-N8	1.478
N8-C9	1.475
C9-B10	1.605
B10-O11	1.353
B10-O12	1.369
C9-C13	1.542
C13-C14	1.551
C14-N15	1.490
C9-C4	1.539
N15-C4	1.482

angle	value (degrees)
O1-B2-O3	120.2
O1-B2-C4	115.9
O3-B2-C4	123.9
B2-C4-C5	109.4
B2-C4-C9	112.5
B2-C4-N15	110.6
C5-C4-C9	109.2
C5-C4-N15	115.3
C9-C4-N15	99.6
C4-C5-C6	107.9
C5-C6-C7	112.5
C6-C7-N8	111.7
C7-N8-C9	108.8
N8-C9-B10	113.3

### OB(O)[C@]12CCCN[C@@]1(B(O)O)CCN2

bond	length (Å)
O1-B2	1.351
B2-O3	1.371
B2-C4	1.598
C4-C5	1.536
C5-C6	1.526
C6-C7	1.522
C7-N8	1.462
N8-C9	1.483
C9-B10	1.616
B10-O11	1.350
B10-O12	1.359
C9-C13	1.534
C13-C14	1.544
C14-N15	1.481
C9-C4	1.557
N15-C4	1.495

angle	value (degrees)
O1-B2-O3	119.1
O1-B2-C4	118.6
O3-B2-C4	122.2
B2-C4-C5	107.2
B2-C4-C9	118.6
B2-C4-N15	103.8
C5-C4-C9	112.2
C5-C4-N15	110.8
C9-C4-N15	103.6
C4-C5-C6	112.9
C5-C6-C7	110.4
C6-C7-N8	113.1
C7-N8-C9	112.8
N8-C9-B10	105.4

### OB(O)[C@]12CCN[C@]13C[C@@H](NCOCC1CCC1)C[C@H]3CO2

bond	length (Å)
O1-B2	1.361
B2-O3	1.357
B2-C4	1.582
C4-C5	1.522
C5-C6	1.527
C6-N7	1.466
N7-C8	1.477
C8-C9	1.521
C9-C10	1.558
C10-N11	1.462
N11-C12	1.442
C12-O13	1.410
O13-C14	1.421
C14-C15	1.508
C15-C16	1.546
C16-C17	1.545
C17-C18	1.545
C10-C19	1.558
C19-C20	1.517
C20-C21	1.504
C21-O22	1.444
C8-C4	1.538
C18-C15	1.545
O22-C4	1.475
C20-C8	1.531

angle	value (degrees)
O1-B2-O3	120.7
O1-B2-C4	119.7
O3-B2-C4	119.6
B2-C4-C5	115.4
B2-C4-C8	117.2
B2-C4-O22	107.3
C5-C4-C8	104.2
C5-C4-O22	108.8
C8-C4-O22	103.1
C4-C5-C6	102.2
C5-C6-N7	105.4
C6-N7-C8	109.6
N7-C8-C9	110.8
N7-C8-C4	105.0